Computed reaction energies (isolated molecules, 298.15 K, from a machine-learned potential, ±2 kJ/mol):

reaction: reaction enthalpy (kJ/mol); Gibbs energy of reaction (kJ/mol)
COP(=O)(O)OCS + water, O -> methanol, CO + O=P(O)(O)OCS: 16; 13
COP(=O)(O)OCS + water, O -> methyl phosphate, COP(=O)(O)O + OCS: 8; 0
COP(=O)(O)OCS + chlorine, ClCl -> COP(=O)(O)OC(S)Cl + hydrogen chloride, Cl: -107; -105
COP(=O)(O)OCS + chlorine, ClCl -> O=P(O)(OCS)OCCl + hydrogen chloride, Cl: -104; -103